# Calculated geometry (isolated molecules, Å, at the energy minimum)

23
C11H11N
C -1.69 0.09 -2.36
H -2.69 1.94 -1.89
C -0.68 -0.76 -1.95
C -1.93 1.23 -1.60
H 1.49 2.78 0.53
H -0.10 3.16 1.15
H 0.22 -0.82 2.13
C 0.05 -0.48 -0.79
H -0.08 -4.46 1.35
H 1.00 0.53 3.12
H 1.70 -1.72 -1.31
C 1.17 -1.41 -0.40
C 0.37 1.08 1.20
C -0.29 0.68 -0.07
C 0.28 -3.59 0.85
H -2.26 -0.11 -3.25
H 1.20 2.73 2.28
C 0.70 -2.61 0.29
N -1.25 1.52 -0.49
H -0.43 -1.64 -2.52
C 0.55 0.21 2.20
C 0.77 2.52 1.30
H 1.89 -0.89 0.24
SMILES: C#CCc1cccnc1C(=C)C

18
C9H7NO
C -0.02 0.11 0.06
H -0.34 2.23 0.16
C 0.37 -1.96 -1.09
C -1.27 -0.42 0.44
H 0.38 1.56 1.58
H 3.77 2.51 -0.73
C 0.80 -0.69 -0.72
C -0.88 -2.39 -0.67
H 1.76 -0.32 -1.03
H -3.17 -0.30 1.45
C -2.26 0.29 1.27
H -1.25 -3.38 -0.94
C 2.81 2.21 -0.39
O -2.12 1.41 1.73
H 0.99 -2.60 -1.70
C 1.72 1.89 0.01
N -1.69 -1.65 0.08
C 0.40 1.50 0.49
SMILES: C#CCc1cccnc1C=O